# Computed enthalpies of isomers of C9H18NOP (gas phase, 298.15 K, ±0.01 eV)

isomer: enthalpy above the lowest of these (eV)
CP(C)[C@H]1NC(=O)[C@@H]1C(C)(C)C: 0.000
CP(C)[C@H]1NC(=O)[C@H]1C(C)(C)C: 0.186